Computed bonds broken and formed (gas phase, 298.15 K, bond dissociation enthalpies in kcal/mol, ±0.6 kcal/mol)

OC(CBr)CCc1ccccc1 + [H][H] → O + BrCCCCc1ccccc1; broken O-C in OC(CBr)CCc1ccccc1 94.6, H-H in [H][H] 104.1; formed O-H in O 118.6, C-H in BrCCCCc1ccccc1 96.4; ΔH 198.7 - 215.0 = -16.3 kcal/mol

C=C(C)CNC(=O)CCC(C)=O + C → CC + C=CCNC(=O)CCC(C)=O; broken C-C in C=C(C)CNC(=O)CCC(C)=O 100.5, C-H in C 104.7; formed C-C in CC 90.0, C-H in C=CCNC(=O)CCC(C)=O 108.8; ΔH 205.2 - 198.8 = 6.4 kcal/mol